**Conformers (computed, gas phase, atoms numbered as in the SMILES, hydrogens last, machine-learned potential, ±0.4 kJ/mol)**

CS(=O)(=O)CC(=O)/C=C/O

conformer: shape | relative energy (kJ/mol)
- 1: C1-S2-C5-C6 -62°; S2-C5-C6-O7 97°; C5-C6-C8-C9 -176°; C8-C9-O10-H18 2° | 0.0
- 2: C1-S2-C5-C6 -56°; S2-C5-C6-O7 91°; C5-C6-C8-C9 12°; C8-C9-O10-H18 -176° | 2.3
- 3: C1-S2-C5-C6 -65°; S2-C5-C6-O7 90°; C5-C6-C8-C9 -176°; C8-C9-O10-H18 -180° | 4.6
- 4: C1-S2-C5-C6 -167°; S2-C5-C6-O7 126°; C5-C6-C8-C9 180°; C8-C9-O10-H18 1° | 9.1

ONc1ccc2c(C(F)F)cccc2c1

- 1: H16-O1-N2-C3 122°; O1-N2-C3-C4 163°; C6-C7-C8-F9 59° | 0.0
- 2: H16-O1-N2-C3 122°; O1-N2-C3-C4 163°; C6-C7-C8-F9 -176° | 2.0
- 3: H16-O1-N2-C3 125°; O1-N2-C3-C4 -38°; C6-C7-C8-F9 -174° | 5.1

C=CCCC[C@@H](Br)CC#N

- 1: C1-C2-C3-C4 120°; C2-C3-C4-C5 -64°; C3-C4-C5-C6 178°; C4-C5-C6-Br7 66°; C5-C6-C8-C9 64° | 0.0
- 2: C1-C2-C3-C4 120°; C2-C3-C4-C5 -180°; C3-C4-C5-C6 179°; C4-C5-C6-Br7 67°; C5-C6-C8-C9 63° | 0.7
- 3: C1-C2-C3-C4 118°; C2-C3-C4-C5 173°; C3-C4-C5-C6 57°; C4-C5-C6-Br7 60°; C5-C6-C8-C9 64° | 1.2
- 4: C1-C2-C3-C4 119°; C2-C3-C4-C5 -67°; C3-C4-C5-C6 175°; C4-C5-C6-Br7 -68°; C5-C6-C8-C9 57° | 1.2
- 5: C1-C2-C3-C4 117°; C2-C3-C4-C5 177°; C3-C4-C5-C6 173°; C4-C5-C6-Br7 -68°; C5-C6-C8-C9 58° | 2.1